Bond strengths of NCc1ccc(S)s1, computed (isolated molecules, 298.15 K, ±1.9 kJ/mol)

bond: radicals formed, bond dissociation enthalpy (kJ/mol)
- C-H: NCc1c[c]c(S)s1 + [H], 485.0
- C-H: NCc1[c]cc(S)s1 + [H], 481.4
- N-H: [NH]Cc1ccc(S)s1 + [H], 421.9
- C-C: [CH2]N + Sc1cc[c]s1, 417.3
- C-S: NCc1cc[c]s1 + [SH], 383.5
- C-H: N[CH]c1ccc(S)s1 + [H], 324.7
- S-H: NCc1ccc([S])s1 + [H], 308.4
- C-N: [NH2] + [CH2]c1ccc(S)s1, 293.6